## Geometry, computed (isolated molecules, Å, at the energy minimum)

### CC(=O)O[C@H]1NC(=O)[C@H]1c1ccncc1, C10H10N2O3

25
C10H10N2O3
O -1.191 -0.121 3.545
N 0.122 3.097 -0.953
C -0.807 0.794 0.364
C 1.996 -1.164 -1.918
O 0.835 -1.500 0.097
C -1.202 1.090 -0.939
H -1.863 0.429 -1.481
H -0.876 -2.603 0.388
C -0.910 -0.663 2.514
H 1.948 -1.420 -2.970
C 0.052 1.687 0.995
C -1.263 -0.468 1.026
O -0.310 -1.851 -1.805
C -0.712 2.238 -1.547
H 1.149 3.520 0.775
N -0.133 -1.757 2.218
H -1.001 2.481 -2.561
H 0.320 -2.436 2.806
H 2.121 -0.086 -1.810
C -0.375 -1.735 0.804
C 0.482 2.812 0.300
H -2.315 -0.667 0.827
H 2.842 -1.648 -1.437
H 0.376 1.524 2.013
C 0.716 -1.554 -1.252

Rotational constants (GHz): 0.729, 0.639, 0.409

### CC(=O)O[C@H]1NC(=O)[C@@H]1c1ccncc1, C10H10N2O3

25
C10H10N2O3
H 0.156 -1.343 -0.451
C 1.164 0.972 0.669
C -3.752 -2.097 -0.577
H -4.110 -3.013 -1.033
N 3.337 1.135 2.441
H 0.476 -0.582 2.002
C -0.467 -0.499 -0.738
H -0.279 -0.580 -2.953
O -1.817 -0.769 -0.377
H -0.856 1.468 0.118
C 3.245 1.925 1.369
H -3.812 -2.161 0.506
O -1.709 -2.506 -1.791
N -0.281 -0.053 -2.095
H 2.177 2.546 -0.394
C 2.344 0.263 2.631
C 2.192 1.886 0.461
O 0.729 2.060 -2.397
H 2.428 -0.372 3.504
C -2.337 -1.855 -0.997
H -4.366 -1.257 -0.895
C 0.243 1.170 -1.756
H 4.057 2.625 1.225
C 1.249 0.144 1.786
C -0.009 0.893 -0.257

Rotational constants (GHz): 1.148, 0.348, 0.285

### CC(C)(C)[C@H]1C(=O)N[C@H]1B(O)O, C7H14BNO3

26
C7H14BNO3
C -0.505 -0.572 -0.698
C 0.652 0.004 -1.601
C -0.314 0.931 1.331
H -0.409 1.290 -3.124
H -2.074 -2.009 0.959
H -2.692 -0.357 0.887
H 0.531 -1.393 2.487
C -1.424 0.376 -1.483
H 1.102 2.504 -1.292
H 0.386 -2.447 1.079
H -0.434 0.958 2.415
H 0.980 -0.764 -2.305
H -1.952 -0.966 2.378
H -0.725 -1.600 -0.994
B 1.904 0.778 -1.021
N -0.367 0.913 -2.189
C -0.522 -0.495 0.829
H 3.694 0.643 -0.298
O 2.985 0.071 -0.599
O -2.605 0.597 -1.525
O 1.942 2.138 -0.999
C 0.556 -1.416 1.397
H 1.553 -1.121 1.071
H 0.683 1.311 1.108
H -1.048 1.613 0.899
C -1.897 -0.984 1.289

Rotational constants (GHz): 1.177, 0.842, 0.607

### CC(C)(C)[C@H]1C(=O)N[C@H]1Br, C7H12BrNO

22
C7H12BrNO
H 0.561 -3.570 -0.079
H -1.602 -0.262 1.358
N 0.506 -2.573 -0.208
C 1.271 -1.529 0.261
C 1.108 1.636 0.376
C 0.473 -0.519 -0.588
H 0.778 2.533 0.900
H -1.399 2.369 -0.331
H -0.278 -1.997 -2.110
H 1.861 1.135 0.984
H 1.084 -0.183 -1.430
O 2.203 -1.487 1.015
C -0.090 0.717 0.119
H -0.618 1.677 -1.752
H -1.968 0.832 -0.983
Br -2.243 -1.965 -0.663
C -0.734 0.382 1.465
C -0.332 -1.775 -1.050
H -1.055 1.306 1.947
H -0.017 -0.107 2.126
H 1.573 1.944 -0.562
C -1.082 1.434 -0.794

Rotational constants (GHz): 1.329, 0.734, 0.548

### CC(C)(C)[C@H]1C(=O)N[C@H]1C(=O)O, C8H13NO3

25
C8H13NO3
H 0.139 -1.874 -0.558
H -3.300 -0.504 -0.639
H 1.048 1.574 1.789
C -1.272 1.143 -1.580
O -0.267 1.569 -2.369
H 0.022 1.879 0.400
N -2.351 -0.840 -0.598
H -0.405 2.516 -2.502
H 2.044 -0.592 2.261
C -1.628 -1.207 0.512
H 2.775 0.602 0.192
C -1.205 -0.344 -1.344
C 0.792 -0.166 0.555
C 1.251 -1.082 1.695
H 2.380 -0.826 -0.764
H -0.607 0.967 1.776
C 0.274 1.139 1.157
C 1.979 0.108 -0.367
H 1.645 -2.021 1.303
C -0.290 -0.935 -0.205
O -1.960 -1.578 1.605
H 0.427 -1.311 2.369
H 1.704 0.746 -1.204
O -2.142 1.865 -1.175
H -1.055 -0.828 -2.309

Rotational constants (GHz): 1.190, 0.915, 0.643

### CC(C)(C)[C@H]1C(=O)N[C@@H]1C(=O)O, C8H13NO3

25
C8H13NO3
C -2.101 -1.756 -0.321
C -0.653 -1.382 -0.474
H 0.858 1.106 2.552
H 1.134 2.337 -0.980
C 0.148 0.642 1.867
O 0.405 0.581 -2.891
H -0.814 1.142 1.985
H -0.055 -1.924 0.258
H 2.719 0.497 0.968
C 1.995 0.051 0.286
O -2.838 -2.072 -1.215
H 1.925 -1.010 0.529
H 1.558 2.702 0.701
C 0.814 2.233 0.056
H -0.127 2.770 0.178
H -0.305 -2.157 -2.537
N -0.153 -1.452 -1.834
O -2.481 -1.683 0.969
C -0.389 0.158 -0.514
H -1.317 0.732 -0.468
H 2.384 0.146 -0.728
H 0.022 -0.400 2.163
C 0.650 0.760 0.430
C 0.035 -0.098 -1.973
H -3.416 -1.921 0.995

Rotational constants (GHz): 1.289, 0.773, 0.572